## Computed interaction energies (isolated molecules, molecules kept rigid in the shapes that they have in contact, zero with the same shapes far apart, ±0.4 kJ/mol)

### C=C(C)S and Cc1ccccc1, S···C

distance (Å)  interaction energy (kJ/mol)
3.19          -10.2
3.39          -18.3
3.59          -20.3
3.79          -19.2
3.99          -17.0
4.29          -13.2
4.59          -9.8
5.09          -5.9
5.59          -3.5
6.59          -1.4
7.59          -0.7
9.59          -0.2

### O=[N+]([O-])N1CC1 and FC(F)F, O···C

distance (Å)  interaction energy (kJ/mol)
2.78          -10.5
2.98          -19.7
3.18          -21.7
3.38          -20.6
3.58          -18.2
3.88          -14.4
4.18          -11.1
4.68          -7.2
5.18          -4.8
6.18          -2.4
7.18          -1.4
9.18          -0.6

### O=C(O)CCCl and c1cc[nH]c1, H···C

distance (Å)  interaction energy (kJ/mol)
1.83          -18.9
2.03          -31.5
2.23          -34.4
2.43          -32.8
2.63          -29.3
2.93          -23.3
3.23          -18.0
3.73          -11.6
4.23          -7.6
5.23          -3.5
6.23          -1.8
8.23          -0.7

### C[N+](C)(C)C and C#C, C···C

distance (Å)  interaction energy (kJ/mol)
3.40          -15.1
3.60          -19.8
3.80          -20.9
4.00          -20.2
4.20          -18.6
4.50          -15.8
4.80          -13.1
5.30          -9.6
5.80          -7.2
6.80          -4.3
7.80          -2.6
9.80          -1.3

### C=CCC(C)=S and COC, S···C

distance (Å)  interaction energy (kJ/mol)
3.79          -11.9
3.99          -17.7
4.19          -19.1
4.39          -18.2
4.59          -16.3
4.89          -13.1
5.19          -10.2
5.69          -6.5
6.19          -4.2
7.19          -1.9
8.19          -1.0
10.19         -0.4

### NC(=O)CCF and Cl, O···H

distance (Å)  interaction energy (kJ/mol)
1.30          -14.4
1.50          -37.2
1.70          -42.1
1.90          -39.4
2.10          -34.0
2.40          -25.3
2.70          -18.1
3.20          -10.2
3.70          -5.9
4.70          -2.4
5.70          -1.1
7.70          -0.4